Calculated conformers (gas phase, atoms numbered as in the SMILES, hydrogens last, ±0.004 eV)

**C#Cc1cccc2cc(CC)cc(C(=O)c3ccccc3)c12**

{"conformer": "1", "shape": "C8-C9-C10-C11 107°; C12-C13-C14-O15 66°; C13-C14-C16-C17 -179°", "delta_e_ev": 0.000}
{"conformer": "2", "shape": "C8-C9-C10-C11 -106°; C12-C13-C14-O15 68°; C13-C14-C16-C17 0°", "delta_e_ev": 0.002}
{"conformer": "3", "shape": "C8-C9-C10-C11 -1°; C12-C13-C14-O15 66°; C13-C14-C16-C17 -180°", "delta_e_ev": 0.019}

**C#Cc1cccc2cc(CCn3cnc(OC)n3)ncc12**

{"conformer": "1", "shape": "C8-C9-C10-C11 109°; C9-C10-C11-N12 -57°; C10-C11-N12-C13 108°; N14-C15-O16-C17 1°", "delta_e_ev": 0.000}
{"conformer": "2", "shape": "C8-C9-C10-C11 -110°; C9-C10-C11-N12 56°; C10-C11-N12-C13 -108°; N14-C15-O16-C17 0°", "delta_e_ev": 0.000}
{"conformer": "3", "shape": "C8-C9-C10-C11 105°; C9-C10-C11-N12 -59°; C10-C11-N12-C13 105°; N14-C15-O16-C17 179°", "delta_e_ev": 0.002}
{"conformer": "4", "shape": "C8-C9-C10-C11 110°; C9-C10-C11-N12 -58°; C10-C11-N12-C13 102°; N14-C15-O16-C17 179°", "delta_e_ev": 0.002}

**C#Cc1cccc2cccc(CNc3nnncc3/C=N\O)c12**

{"conformer": "1", "shape": "C10-C11-C12-N13 -107°; C11-C12-N13-C14 -159°; C12-N13-C14-N15 -10°; C18-C19-C20-N21 143°; C20-N21-O22-H36 -178°; hydrogen bond N13-H···O22 1.93 Å", "delta_e_ev": 0.000}
{"conformer": "2", "shape": "C10-C11-C12-N13 106°; C11-C12-N13-C14 -76°; C12-N13-C14-N15 -12°; C18-C19-C20-N21 -34°; C20-N21-O22-H36 -177°", "delta_e_ev": 0.012}
{"conformer": "3", "shape": "C10-C11-C12-N13 -106°; C11-C12-N13-C14 -161°; C12-N13-C14-N15 -4°; C18-C19-C20-N21 -38°; C20-N21-O22-H36 -177°", "delta_e_ev": 0.079}
{"conformer": "4", "shape": "C10-C11-C12-N13 -108°; C11-C12-N13-C14 48°; C12-N13-C14-N15 -132°; C18-C19-C20-N21 39°; C20-N21-O22-H36 180°", "delta_e_ev": 0.144}

**C#Cc1ccccc1B(O)OCS[C@@H]1CSC[C@H]2NCO[C@@H]21**

{"conformer": "1", "shape": "C7-C8-B9-O10 116°; C8-B9-O10-H28 179°; C8-B9-O11-C12 -7°; B9-O11-C12-S13 -108°; O11-C12-S13-C14 72°; S13 on C14 axial; N19 on C18 equatorial; O21 on C22 equatorial", "delta_e_ev": 0.000}
{"conformer": "2", "shape": "C7-C8-B9-O10 68°; C8-B9-O10-H28 5°; C8-B9-O11-C12 8°; B9-O11-C12-S13 81°; O11-C12-S13-C14 67°; S13 on C14 axial; N19 on C18 equatorial; O21 on C22 equatorial", "delta_e_ev": 0.016}
{"conformer": "3", "shape": "C7-C8-B9-O10 -21°; C8-B9-O10-H28 -9°; C8-B9-O11-C12 178°; B9-O11-C12-S13 -73°; O11-C12-S13-C14 -47°; S13 on C14 axial; N19 on C18 equatorial; O21 on C22 equatorial", "delta_e_ev": 0.063}
{"conformer": "4", "shape": "C7-C8-B9-O10 -171°; C8-B9-O10-H28 -179°; C8-B9-O11-C12 -174°; B9-O11-C12-S13 170°; O11-C12-S13-C14 -65°; S13 on C14 axial; N19 on C18 equatorial; O21 on C22 equatorial", "delta_e_ev": 0.275}

**C#Cc1ccccc1C#C[C@@H]1CCSCN[C@H]2CCOC[C@@H]12**

{"conformer": "1", "shape": "N16 on C17 equatorial; C11 on C22 axial", "delta_e_ev": 0.000}
{"conformer": "2", "shape": "differs in other angles", "delta_e_ev": 0.033}
{"conformer": "3", "shape": "differs in other angles", "delta_e_ev": 0.079}
{"conformer": "4", "shape": "differs in other angles", "delta_e_ev": 0.117}
{"conformer": "5", "shape": "differs in other angles", "delta_e_ev": 0.224}

**C#Cc1ccccc1[C@@H](O)n1cnc2cnncc21**

{"conformer": "1", "shape": "C7-C8-C9-O10 -11°; C8-C9-O10-H26 -177°; C8-C9-N11-C12 -46°", "delta_e_ev": 0.000}
{"conformer": "2", "shape": "C7-C8-C9-O10 -8°; C8-C9-O10-H26 180°; C8-C9-N11-C12 128°", "delta_e_ev": 0.011}
{"conformer": "3", "shape": "C7-C8-C9-O10 119°; C8-C9-O10-H26 53°; C8-C9-N11-C12 -152°", "delta_e_ev": 0.015}
{"conformer": "4", "shape": "C7-C8-C9-O10 126°; C8-C9-O10-H26 58°; C8-C9-N11-C12 13°", "delta_e_ev": 0.015}